# Computed conformers (isolated molecules, atoms numbered as in the SMILES, hydrogens last, machine-learned potential, ±0.4 kJ/mol)

## C[C@@H](CC=O)OC(=O)C[N+](=O)[O-]

conformer  shape                                                                                    energy above the lowest (kJ/mol)
1          C1-C2-C3-C4 -174°; C2-C3-C4-O5 8°; C1-C2-O6-C7 89°; C2-O6-C7-O8 -2°; O6-C7-C9-N10 25°    0.00
2          C1-C2-C3-C4 -72°; C2-C3-C4-O5 -3°; C1-C2-O6-C7 160°; C2-O6-C7-O8 -5°; O6-C7-C9-N10 -45°  1.38
3          C1-C2-C3-C4 -173°; C2-C3-C4-O5 4°; C1-C2-O6-C7 86°; C2-O6-C7-O8 -6°; O6-C7-C9-N10 163°   2.46
4          C1-C2-C3-C4 -73°; C2-C3-C4-O5 -1°; C1-C2-O6-C7 160°; C2-O6-C7-O8 2°; O6-C7-C9-N10 -173°  2.58
5          C1-C2-C3-C4 -72°; C2-C3-C4-O5 -3°; C1-C2-O6-C7 82°; C2-O6-C7-O8 2°; O6-C7-C9-N10 -174°   4.89

## C[C@@H](CC=O)OC(=O)C[Si](C)(C)C

conformer  shape                                                                                     energy above the lowest (kJ/mol)
1          C1-C2-C3-C4 -71°; C2-C3-C4-O5 -2°; C1-C2-O6-C7 160°; C2-O6-C7-O8 1°; O6-C7-C9-Si10 -92°   0.00
2          C1-C2-C3-C4 -71°; C2-C3-C4-O5 -2°; C1-C2-O6-C7 158°; C2-O6-C7-O8 2°; O6-C7-C9-Si10 79°    0.78
3          C1-C2-C3-C4 -173°; C2-C3-C4-O5 11°; C1-C2-O6-C7 83°; C2-O6-C7-O8 -3°; O6-C7-C9-Si10 87°   1.93
4          C1-C2-C3-C4 59°; C2-C3-C4-O5 -124°; C1-C2-O6-C7 155°; C2-O6-C7-O8 2°; O6-C7-C9-Si10 96°   3.90
5          C1-C2-C3-C4 57°; C2-C3-C4-O5 -118°; C1-C2-O6-C7 156°; C2-O6-C7-O8 4°; O6-C7-C9-Si10 -76°  4.77

## C[C@@H](CCC#N)OC(=O)CBr

conformer  shape                                                                                      energy above the lowest (kJ/mol)
1          C1-C2-C3-C4 -179°; C2-C3-C4-C5 64°; C1-C2-O7-C8 84°; C2-O7-C8-O9 -5°; O7-C8-C10-Br11 -69°  0.00
2          C1-C2-C3-C4 68°; C2-C3-C4-C5 75°; C1-C2-O7-C8 159°; C2-O7-C8-O9 0°; O7-C8-C10-Br11 72°     2.07
3          C1-C2-C3-C4 -179°; C2-C3-C4-C5 178°; C1-C2-O7-C8 79°; C2-O7-C8-O9 6°; O7-C8-C10-Br11 78°   3.13
4          C1-C2-C3-C4 62°; C2-C3-C4-C5 178°; C1-C2-O7-C8 157°; C2-O7-C8-O9 -5°; O7-C8-C10-Br11 -76°  3.85
5          C1-C2-C3-C4 -178°; C2-C3-C4-C5 178°; C1-C2-O7-C8 135°; C2-O7-C8-O9 8°; O7-C8-C10-Br11 79°  4.76